## Computed enthalpies of isomers (isolated molecules, 298.15 K)

### C10H10ClNO2 (±0.2 kcal/mol)

isomer                             relative enthalpy (kcal/mol)
C/C(=C/CCl)c1ccc([N+](=O)[O-])cc1  0.0
C/C(=C\CCl)c1ccc([N+](=O)[O-])cc1  0.8

### C5H8F3NO2 (±0.5 kcal/mol)

isomer                           relative enthalpy (kcal/mol)
CC(C)(CC(F)(F)F)[N+](=O)[O-]     0.0
C[C@@H](CC[N+](=O)[O-])C(F)(F)F  1.9